Bond dissociation enthalpies, calculated (isolated molecules, 298.15 K, ±0.5 kcal/mol)

CC(=O)NCP(C)C:

{"bond": "C-P", "radicals_formed": "[CH2]NC(C)=O + C[P]C", "bond_dissociation_enthalpy_kcal_per_mol": 66.0}
{"bond": "C-P", "radicals_formed": "C[P]CNC(C)=O + [CH3]", "bond_dissociation_enthalpy_kcal_per_mol": 75.0}
{"bond": "C-C", "radicals_formed": "[CH3] + CP(C)CN[C]=O", "bond_dissociation_enthalpy_kcal_per_mol": 88.2}
{"bond": "C-N", "radicals_formed": "CC([NH])=O + [CH2]P(C)C", "bond_dissociation_enthalpy_kcal_per_mol": 89.8}
{"bond": "C-H", "radicals_formed": "CC(=O)N[CH]P(C)C + [H]", "bond_dissociation_enthalpy_kcal_per_mol": 89.9}
{"bond": "C-N", "radicals_formed": "C[C]=O + CP(C)C[NH]", "bond_dissociation_enthalpy_kcal_per_mol": 94.5}
{"bond": "C-H", "radicals_formed": "[CH2]P(C)CNC(C)=O + [H]", "bond_dissociation_enthalpy_kcal_per_mol": 96.6}
{"bond": "C-H", "radicals_formed": "[CH2]C(=O)NCP(C)C + [H]", "bond_dissociation_enthalpy_kcal_per_mol": 98.6}
{"bond": "N-H", "radicals_formed": "CC(=O)[N]CP(C)C + [H]", "bond_dissociation_enthalpy_kcal_per_mol": 102.8}

CCc1ccnnn1:

{"bond": "C-C", "radicals_formed": "[CH3] + [CH2]c1ccnnn1", "bond_dissociation_enthalpy_kcal_per_mol": 80.2}
{"bond": "C-H", "radicals_formed": "C[CH]c1ccnnn1 + [H]", "bond_dissociation_enthalpy_kcal_per_mol": 88.2}
{"bond": "C-C", "radicals_formed": "[CH2]C + [c]1ccnnn1", "bond_dissociation_enthalpy_kcal_per_mol": 100.2}
{"bond": "C-H", "radicals_formed": "[CH2]Cc1ccnnn1 + [H]", "bond_dissociation_enthalpy_kcal_per_mol": 102.2}
{"bond": "C-H", "radicals_formed": "CCc1c[c]nnn1 + [H]", "bond_dissociation_enthalpy_kcal_per_mol": 107.2}
{"bond": "C-H", "radicals_formed": "CCc1[c]cnnn1 + [H]", "bond_dissociation_enthalpy_kcal_per_mol": 110.8}

CSc1ccc(OC(C)=O)[nH]1:

{"bond": "C-O", "radicals_formed": "CSc1ccc([O])[nH]1 + C[C]=O", "bond_dissociation_enthalpy_kcal_per_mol": 57.0}
{"bond": "C-S", "radicals_formed": "[CH3] + CC(=O)Oc1ccc([S])[nH]1", "bond_dissociation_enthalpy_kcal_per_mol": 57.0}
{"bond": "N-H", "radicals_formed": "CSC1=CC=C(OC(C)=O)[N]1 + [H]", "bond_dissociation_enthalpy_kcal_per_mol": 82.3}
{"bond": "C-S", "radicals_formed": "C[S] + CC(=O)Oc1cc[c][nH]1", "bond_dissociation_enthalpy_kcal_per_mol": 94.5}
{"bond": "C-H", "radicals_formed": "[CH2]Sc1ccc(OC(C)=O)[nH]1 + [H]", "bond_dissociation_enthalpy_kcal_per_mol": 95.0}
{"bond": "C-C", "radicals_formed": "CSc1ccc(O[C]=O)[nH]1 + [CH3]", "bond_dissociation_enthalpy_kcal_per_mol": 95.8}
{"bond": "C-H", "radicals_formed": "[CH2]C(=O)Oc1ccc(SC)[nH]1 + [H]", "bond_dissociation_enthalpy_kcal_per_mol": 97.9}
{"bond": "C-O", "radicals_formed": "CSc1cc[c][nH]1 + CC([O])=O", "bond_dissociation_enthalpy_kcal_per_mol": 105.5}
{"bond": "C-H", "radicals_formed": "CSc1[c]cc(OC(C)=O)[nH]1 + [H]", "bond_dissociation_enthalpy_kcal_per_mol": 119.9}
{"bond": "C-H", "radicals_formed": "CSc1c[c]c(OC(C)=O)[nH]1 + [H]", "bond_dissociation_enthalpy_kcal_per_mol": 120.5}